Computed reaction thermochemistry (gas phase, 298.15 K, machine-learned potential, ±0.9 kcal/mol):

| reaction | type | reaction enthalpy (kcal/mol) |
| --- | --- | --- |
| O=C(O)c1cccc(-c2ccccc2)n1 + CO (methanol) -> COC(=O)c1cccc(-c2ccccc2)n1 + O (water) | esterification with methanol | -1.8 |